Isomers (computed, isolated molecules, 298.15 K, machine-learned potential, ±1 kJ/mol):

**C6H8FNO2**

isomer	relative enthalpy (kJ/mol)
O/N=C/[C@H]1CO[C@H]2[C@@H](F)[C@H]21	0
O/N=C/[C@H]1CO[C@@H]2[C@H](F)[C@@H]21	2
O/N=C/[C@H]1CO[C@@H]2[C@@H](F)[C@@H]21	0

**C10H14FN3O4S**

isomer	relative enthalpy (kJ/mol)
CC(=O)N(c1ncccc1F)[C@H](N)[C@H](O)S(C)(=O)=O	0
CC(=O)N(c1ncccc1F)[C@H](N)[C@@H](O)S(C)(=O)=O	8